Tautomers, computed (gas phase, 298.15 K, ±1.2 to 3 kJ/mol)

tautomer A	tautomer B	ΔH (A to B) (kJ/mol)	ΔG (A to B) (kJ/mol)	B at equilibrium (%)
C=C(C)CC(=NO)C(F)(F)F	C=C(C)CC(N=O)C(F)(F)F	60.9	58.4	<1
C=C(C)CC(=NO)C(N)=O	C=C(C)CC(N=O)C(=N)O	133.1	132.2	<1
C=C(C)CC(=NO)C(N)=O	C=C(C)CC(=NO)C(=N)O	59.3	60.8	<1
C=C(C)CC(=NO)C(N)=O	C=C(C)CC(N=O)C(N)=O	78.2	76.0	<1
C=C(C)CC=NO	C=C(C)CCN=O	66.8	66.5	<1
C=CC(C)=NO	C=CC(C)N=O	86.3	84.9	<1
C=CC(Cc1ccc(C#N)cc1)=NO	C=CC(Cc1ccc(C#N)cc1)N=O	87.1	82.6	<1
C=CCC(=NO)C(F)(F)F	C=CCC(N=O)C(F)(F)F	61.5	59.1	<1
C=CCC(=NO)C1CO1	C=CCC(N=O)C1CO1	72.8	70.6	<1
C=CCC(=NO)c1ccc(C(F)(F)F)cc1	C=CCC(N=O)c1ccc(C(F)(F)F)cc1	77.8	75.1	<1